## Enthalpies of homolysis (computed, isolated molecules, 298.15 K, from a machine-learned potential, ±0.02 eV)

### C[Si](C)(C)C=NC(=O)Cc1ccco1

bond,radicals formed,enthalpy of homolysis (eV)
C-H,C[Si](C)(C)C=NC(=O)Cc1[c]cco1 + [H] (hydrogen atom),5.212
C-H,C[Si](C)(C)C=NC(=O)Cc1cc[c]o1 + [H] (hydrogen atom),5.203
C-H,C[Si](C)(C)C=NC(=O)Cc1c[c]co1 + [H] (hydrogen atom),5.200
C-C,[CH2]C(=O)N=C[Si](C)(C)C + [c]1ccco1,4.642
C-H,[CH2][Si](C)(C)C=NC(=O)Cc1ccco1 + [H] (hydrogen atom),4.390
C-Si,C[Si](C)C + [CH]=NC(=O)Cc1ccco1,3.996
C-Si,[CH3] (methyl radical) + C[Si](C)C=NC(=O)Cc1ccco1,3.940
C-H,C[Si](C)(C)[C]=NC(=O)Cc1ccco1 + [H] (hydrogen atom),3.884
C-H,C[Si](C)(C)C=NC(=O)[CH]c1ccco1 + [H] (hydrogen atom),3.447
C-N,C[Si](C)(C)C=[N] + O=[C]Cc1ccco1,3.082
C-C,C[Si](C)(C)C=N[C]=O + [CH2]c1ccco1,2.230

### C[Si](C)(C)CC(=O)N=CCl

bond,radicals formed,enthalpy of homolysis (eV)
C-H,[CH2][Si](C)(C)CC(=O)N=CCl + [H] (hydrogen atom),4.394
C-H,C[Si](C)(C)CC(=O)N=[C]Cl + [H] (hydrogen atom),4.326
C-H,C[Si](C)(C)[CH]C(=O)N=CCl + [H] (hydrogen atom),4.147
C-Si,[CH3] (methyl radical) + C[Si](C)CC(=O)N=CCl,4.027
C-Si,C[Si](C)C + [CH2]C(=O)N=CCl,3.900
C-Cl,[CH]=NC(=O)C[Si](C)(C)C + [Cl] (chlorine atom),3.751
C-N,C[Si](C)(C)C[C]=O + [N]=CCl,3.456
C-C,[CH2][Si](C)(C)C + O=[C]N=CCl,3.279